Computed bond dissociation enthalpy by substituent (gas phase, 298.15 K, machine-learned potential, ±2 kJ/mol)

substituent	molecule	product	bond dissociation enthalpy (kJ/mol)
dimethylamino	Cc1cnc(N(C)C)cn1	Cc1cnc(N(C)C)[c]n1 + [H]	433.0
cyclopropyl	Cc1cnc(C2CC2)cn1	Cc1cnc(C2CC2)[c]n1 + [H]	445.8
benzyl	Cc1cnc(Cc2ccccc2)cn1	Cc1cnc(Cc2ccccc2)[c]n1 + [H]	445.9
methylthio	CSc1cnc(C)cn1	CSc1[c]nc(C)cn1 + [H]	445.9
aminomethyl	Cc1cnc(CN)cn1	Cc1cnc(CN)[c]n1 + [H]	446.0
carboxy	Cc1cnc(C(=O)O)cn1	Cc1cnc(C(=O)O)[c]n1 + [H]	458.5
methylsulfonyl	Cc1cnc(S(C)(=O)=O)cn1	Cc1cnc(S(C)(=O)=O)[c]n1 + [H]	458.9

substituent	molecule	product	bond dissociation enthalpy (kJ/mol)
ethyl	CCCC(C)CN	[CH2]C(CN)CCC + [H]	423.0
isopropyl	CC(C)CC(C)CN	[CH2]C(CN)CC(C)C + [H]	424.4
carbamoyl	CC(CN)CC(N)=O	[CH2]C(CN)CC(N)=O + [H]	424.6
methoxy	COCC(C)CN	[CH2]C(CN)COC + [H]	424.7
fluoro	CC(CN)CF	[CH2]C(CN)CF + [H]	425.2
hydroxymethyl	CC(CN)CCO	[CH2]C(CN)CCO + [H]	425.3
acetamido	CC(=O)NCC(C)CN	[CH2]C(CN)CNC(C)=O + [H]	425.9
methylsulfonyl	CC(CN)CS(C)(=O)=O	[CH2]C(CN)CS(C)(=O)=O + [H]	430.7

substituent	molecule	product	bond dissociation enthalpy (kJ/mol)
bromo	O=C1CC(Br)CN1S	O=C1CC(Br)[CH]N1S + [H]	375.5
methylsulfonyl	CS(=O)(=O)C1CC(=O)N(S)C1	CS(=O)(=O)C1[CH]N(S)C(=O)C1 + [H]	387.5
fluoro	O=C1CC(F)CN1S	O=C1CC(F)[CH]N1S + [H]	390.8
tert-butyl	CC(C)(C)C1CC(=O)N(S)C1	CC(C)(C)C1[CH]N(S)C(=O)C1 + [H]	392.3
benzyl	O=C1CC(Cc2ccccc2)CN1S	O=C1CC(Cc2ccccc2)[CH]N1S + [H]	394.1
acetamido	CC(=O)NC1CC(=O)N(S)C1	CC(=O)NC1[CH]N(S)C(=O)C1 + [H]	394.2
trifluoromethyl	O=C1CC(C(F)(F)F)CN1S	O=C1CC(C(F)(F)F)[CH]N1S + [H]	394.5
ethynyl	C#CC1CC(=O)N(S)C1	C#CC1[CH]N(S)C(=O)C1 + [H]	398.9